Bond strengths of CCCCF (calculated, isolated molecules, 298.15 K, ±1.7 kJ/mol):

bond	radicals formed	bond dissociation enthalpy (kJ/mol)
C-F	[CH2]CCC + [F]	473.4
C-H	[CH2]CCCF + [H]	424.5
C-H	CC[CH]CF + [H]	417.8
C-H	CCC[CH]F + [H]	416.5
C-H	C[CH]CCF + [H]	413.9
C-C	[CH2]CC + [CH2]F	384.6
C-C	[CH2]C + [CH2]CF	375.2
C-C	[CH3] + [CH2]CCF	375.0